**Electron affinities of radicals (calculated, isolated molecules, 298.15 K, machine-learned potential, ±0.02 eV)**

radical,anion,electron affinity (eV)
CC(C)[CH]C(=O)C=CCC=O,CC(C)[CH-]C(=O)C=CCC=O,2.176
CC(C)[CH]C(=O)C=CCC(F)(F)F,CC(C)[CH-]C(=O)C=CCC(F)(F)F,2.275
CC(C)CC(=O)C=C[CH]C=O,CC(C)CC(=O)C=C[CH-]C=O,2.637